# Conformers (computed, gas phase, atoms numbered as in the SMILES, hydrogens last, ±0.1 kcal/mol)

## O=S(=O)(Nc1cccnn1)[C@H]1CCC[C@H]2CCCCC[C@@H]21

conformer: shape, relative energy (kcal/mol)
- 1: O1-S2-N4-C5 -175°; S2-N4-C5-C6 -32°; O1-S2-C11-C12 -88°; S2 on C11 equatorial; C16 on C15 equatorial; C20 on C21 equatorial, 0.00
- 2: O1-S2-N4-C5 168°; S2-N4-C5-C6 -40°; O1-S2-C11-C12 153°; S2 on C11 equatorial; C16 on C15 equatorial; C20 on C21 equatorial, 0.19
- 3: O1-S2-N4-C5 171°; S2-N4-C5-C6 -47°; O1-S2-C11-C12 52°, 1.50
- 4: O1-S2-N4-C5 -18°; S2-N4-C5-C6 29°; O1-S2-C11-C12 -89°; S2 on C11 equatorial; C16 on C15 equatorial; C20 on C21 equatorial, 2.10
- 5: O1-S2-N4-C5 -38°; S2-N4-C5-C6 142°; O1-S2-C11-C12 155°; S2 on C11 equatorial; C16 on C15 equatorial; C20 on C21 equatorial, 2.14

## O=S(=O)(Nc1cccnn1)[C@H]1CCC[C@@H]2CCCCC[C@H]21

- 1: O1-S2-N4-C5 174°; S2-N4-C5-C6 48°; O1-S2-C11-C12 -52°; S2 on C11 axial; C16 on C15 equatorial; C20 on C21 equatorial, 0.00
- 2: O1-S2-N4-C5 -27°; S2-N4-C5-C6 40°; O1-S2-C11-C12 -89°; S2 on C11 axial; C16 on C15 equatorial; C20 on C21 equatorial, 1.46
- 3: O1-S2-N4-C5 165°; S2-N4-C5-C6 -46°; O1-S2-C11-C12 153°; S2 on C11 axial; C16 on C15 equatorial; C20 on C21 equatorial, 2.34
- 4: O1-S2-N4-C5 -162°; S2-N4-C5-C6 142°; O1-S2-C11-C12 -43°; S2 on C11 axial; C16 on C15 equatorial; C20 on C21 equatorial, 2.60
- 5: O1-S2-N4-C5 -35°; S2-N4-C5-C6 139°; O1-S2-C11-C12 160°; S2 on C11 axial; C16 on C15 equatorial; C20 on C21 equatorial, 2.77

## O=S(=O)(Nc1cccnn1)[C@H]1CCO[C@H]2CCCC[C@H]2CC1

- 1: O1-S2-N4-C5 147°; S2-N4-C5-C6 -41°; O1-S2-C11-C12 27°; O14 on C15 equatorial; C21 on C20 axial; hydrogen bond N4-H···O14 1.95 Å, 0.00
- 2: O1-S2-N4-C5 179°; S2-N4-C5-C6 -53°; O1-S2-C11-C12 56°; O14 on C15 equatorial; C21 on C20 axial, 3.55
- 3: O1-S2-N4-C5 176°; S2-N4-C5-C6 -53°; O1-S2-C11-C12 53°; O14 on C15 equatorial; C21 on C20 axial, 3.56
- 4: O1-S2-N4-C5 167°; S2-N4-C5-C6 -38°; O1-S2-C11-C12 168°; O14 on C15 equatorial; C21 on C20 axial, 4.32
- 5: O1-S2-N4-C5 144°; S2-N4-C5-C6 16°; O1-S2-C11-C12 172°; O14 on C15 equatorial; C21 on C20 axial, 4.56

## O=S(=O)(Nc1cccnn1)[C@H]1CCO[C@@H]2CCCC[C@H]2CC1

- 1: O1-S2-N4-C5 -166°; S2-N4-C5-C6 -55°; O1-S2-C11-C12 -79°; O14 on C15 equatorial; C21 on C20 equatorial, 0.00
- 2: O1-S2-N4-C5 -172°; S2-N4-C5-C6 -54°; O1-S2-C11-C12 -75°; O14 on C15 equatorial; C21 on C20 equatorial, 0.11
- 3: O1-S2-N4-C5 177°; S2-N4-C5-C6 -53°; O1-S2-C11-C12 53°; O14 on C15 equatorial; C21 on C20 equatorial, 1.57
- 4: O1-S2-N4-C5 163°; S2-N4-C5-C6 -138°; O1-S2-C11-C12 -74°; O14 on C15 equatorial; C21 on C20 equatorial, 2.71
- 5: O1-S2-N4-C5 -35°; S2-N4-C5-C6 139°; O1-S2-C11-C12 174°; O14 on C15 equatorial; C21 on C20 equatorial, 3.06

## O=S(=O)(Nc1cccnn1)[C@H]1CCO[C@@H]2CCCC[C@@H]2CC1

- 1: O1-S2-N4-C5 -175°; S2-N4-C5-C6 53°; O1-S2-C11-C12 174°; O14 on C15 equatorial; C21 on C20 axial, 0.00
- 2: O1-S2-N4-C5 -144°; S2-N4-C5-C6 -14°; O1-S2-C11-C12 -180°; O14 on C15 equatorial; C21 on C20 axial, 0.91
- 3: O1-S2-N4-C5 -145°; S2-N4-C5-C6 -8°; O1-S2-C11-C12 59°; O14 on C15 equatorial; C21 on C20 axial, 1.06
- 4: O1-S2-N4-C5 179°; S2-N4-C5-C6 -57°; O1-S2-C11-C12 64°; O14 on C15 equatorial; C21 on C20 axial, 1.25
- 5: O1-S2-N4-C5 -61°; S2-N4-C5-C6 49°; O1-S2-C11-C12 172°, 2.95

## O=S(=O)(Nc1ccco1)c1cncnn1

- 1: O1-S2-N4-C5 179°; S2-N4-C5-C6 87°; O1-S2-C10-C11 121°, 0.00
- 2: O1-S2-N4-C5 -45°; S2-N4-C5-C6 89°; O1-S2-C10-C11 -14°, 0.01
- 3: O1-S2-N4-C5 178°; S2-N4-C5-C6 -87°; O1-S2-C10-C11 110°, 0.44
- 4: O1-S2-N4-C5 -15°; S2-N4-C5-C6 -82°; O1-S2-C10-C11 -112°, 1.95